Computed electron affinities of radicals (gas phase, 298.15 K, ±0.6 kcal/mol)

| radical | anion | electron affinity (kcal/mol) |
| --- | --- | --- |
| [CH2]C(=O)Nc1nc(C#N)co1 | [CH2-]C(=O)Nc1nc(C#N)co1 | 57.1 |
| CC(=O)[N]c1nc(C#N)co1 | CC(=O)[N-]c1nc(C#N)co1 | 80.4 |
| [CH2]S(=O)(=O)c1cccc2cc(CO)[nH]c12 | [CH2-]S(=O)(=O)c1cccc2cc(CO)[nH]c12 | 58.4 |
| CS(=O)(=O)c1cccc2c1[N]C(CO)=C2 | CS(=O)(=O)c1cccc2cc(CO)[n-]c12 | 77.9 |